Conformers, calculated (gas phase, atoms numbered as in the SMILES, hydrogens last, ±0.004 eV)

**N#C/C=N\C(=O)CS**

{"conformer": "1", "shape": "C3-N4-C5-O6 -74°; N4-C5-C7-S8 -72°; C5-C7-S8-H12 -61°", "delta_e_ev": 0.000}
{"conformer": "2", "shape": "C3-N4-C5-O6 -69°; N4-C5-C7-S8 -56°; C5-C7-S8-H12 78°", "delta_e_ev": 0.059}
{"conformer": "3", "shape": "C3-N4-C5-O6 -86°; N4-C5-C7-S8 159°; C5-C7-S8-H12 39°", "delta_e_ev": 0.070}
{"conformer": "4", "shape": "C3-N4-C5-O6 -63°; N4-C5-C7-S8 77°; C5-C7-S8-H12 -66°", "delta_e_ev": 0.099}

**O=C(C[SiH3])OCc1ccc(C(F)(F)F)cc1**

{"conformer": "1", "shape": "O1-C2-C3-Si4 87°; O1-C2-O5-C6 -5°; C2-O5-C6-C7 -82°; O5-C6-C7-C8 101°; C9-C10-C11-F12 -32°", "delta_e_ev": 0.000}
{"conformer": "2", "shape": "O1-C2-C3-Si4 94°; O1-C2-O5-C6 -6°; C2-O5-C6-C7 -78°; O5-C6-C7-C8 -66°; C9-C10-C11-F12 -54°", "delta_e_ev": 0.003}
{"conformer": "3", "shape": "O1-C2-C3-Si4 -87°; O1-C2-O5-C6 -1°; C2-O5-C6-C7 -84°; O5-C6-C7-C8 98°; C9-C10-C11-F12 36°", "delta_e_ev": 0.018}
{"conformer": "4", "shape": "O1-C2-C3-Si4 -98°; O1-C2-O5-C6 -1°; C2-O5-C6-C7 -87°; O5-C6-C7-C8 91°; C9-C10-C11-F12 145°", "delta_e_ev": 0.019}
{"conformer": "5", "shape": "O1-C2-C3-Si4 85°; O1-C2-O5-C6 -1°; C2-O5-C6-C7 -179°; O5-C6-C7-C8 -109°; C9-C10-C11-F12 151°", "delta_e_ev": 0.050}

**O=C(CCCO)/N=C/[SiH3]**

{"conformer": "1", "shape": "O1-C2-C3-C4 -33°; C2-C3-C4-C5 -74°; C3-C4-C5-O6 52°; C4-C5-O6-H16 53°; O1-C2-N7-C8 67°", "delta_e_ev": 0.000}
{"conformer": "2", "shape": "O1-C2-C3-C4 -82°; C2-C3-C4-C5 51°; C3-C4-C5-O6 49°; C4-C5-O6-H16 -80°; O1-C2-N7-C8 -54°; hydrogen bond O6-H···O1 2.17 Å", "delta_e_ev": 0.038}
{"conformer": "3", "shape": "O1-C2-C3-C4 -88°; C2-C3-C4-C5 -74°; C3-C4-C5-O6 72°; C4-C5-O6-H16 -70°; O1-C2-N7-C8 -47°; hydrogen bond O6-H···N7 2.01 Å", "delta_e_ev": 0.054}
{"conformer": "4", "shape": "O1-C2-C3-C4 9°; C2-C3-C4-C5 70°; C3-C4-C5-O6 60°; C4-C5-O6-H16 -178°; O1-C2-N7-C8 -57°", "delta_e_ev": 0.058}
{"conformer": "5", "shape": "O1-C2-C3-C4 129°; C2-C3-C4-C5 -68°; C3-C4-C5-O6 66°; C4-C5-O6-H16 -161°; O1-C2-N7-C8 -56°", "delta_e_ev": 0.066}

**O=C(CCCO)/N=C\[SiH3]**

{"conformer": "1", "shape": "O1-C2-C3-C4 -92°; C2-C3-C4-C5 -54°; C3-C4-C5-O6 -52°; C4-C5-O6-H16 79°; O1-C2-N7-C8 -23°; hydrogen bond O6-H···N7 2.12 Å", "delta_e_ev": 0.000}
{"conformer": "2", "shape": "O1-C2-C3-C4 -95°; C2-C3-C4-C5 -76°; C3-C4-C5-O6 73°; C4-C5-O6-H16 -68°; O1-C2-N7-C8 -28°; hydrogen bond O6-H···N7 1.97 Å", "delta_e_ev": 0.043}
{"conformer": "3", "shape": "O1-C2-C3-C4 5°; C2-C3-C4-C5 83°; C3-C4-C5-O6 -50°; C4-C5-O6-H16 -46°; O1-C2-N7-C8 13°; hydrogen bond O6-H···O1 2.24 Å", "delta_e_ev": 0.044}
{"conformer": "4", "shape": "O1-C2-C3-C4 10°; C2-C3-C4-C5 70°; C3-C4-C5-O6 60°; C4-C5-O6-H16 -178°; O1-C2-N7-C8 -41°", "delta_e_ev": 0.046}
{"conformer": "5", "shape": "O1-C2-C3-C4 5°; C2-C3-C4-C5 177°; C3-C4-C5-O6 -61°; C4-C5-O6-H16 -179°; O1-C2-N7-C8 -32°", "delta_e_ev": 0.068}

**CS[C@H]1CCC[C@H]1P(=O)(O)O**

{"conformer": "1", "shape": "C1-S2-C3-C4 143°; C6-C7-P8-O9 177°; C7-P8-O10-H23 55°; C7-P8-O11-H24 -126°", "delta_e_ev": 0.000}
{"conformer": "2", "shape": "C1-S2-C3-C4 169°; C6-C7-P8-O9 52°; C7-P8-O10-H23 -62°; C7-P8-O11-H24 135°", "delta_e_ev": 0.017}
{"conformer": "3", "shape": "C1-S2-C3-C4 91°; C6-C7-P8-O9 178°; C7-P8-O10-H23 66°; C7-P8-O11-H24 -136°", "delta_e_ev": 0.080}
{"conformer": "4", "shape": "C1-S2-C3-C4 48°; C6-C7-P8-O9 52°; C7-P8-O10-H23 143°; C7-P8-O11-H24 -71°", "delta_e_ev": 0.116}

**CC(C)(C)CC(=O)OCO**

{"conformer": "1", "shape": "C1-C2-C5-C6 63°; C2-C5-C6-O7 -82°; C5-C6-O8-C9 -179°; C6-O8-C9-O10 66°; O8-C9-O10-H24 -74°; hydrogen bond O10-H···O7 2.18 Å", "delta_e_ev": 0.000}
{"conformer": "2", "shape": "C1-C2-C5-C6 -174°; C2-C5-C6-O7 -77°; C5-C6-O8-C9 -177°; C6-O8-C9-O10 -68°; O8-C9-O10-H24 73°; hydrogen bond O10-H···O7 2.18 Å", "delta_e_ev": 0.008}
{"conformer": "3", "shape": "C1-C2-C5-C6 61°; C2-C5-C6-O7 1°; C5-C6-O8-C9 -179°; C6-O8-C9-O10 -68°; O8-C9-O10-H24 73°; hydrogen bond O10-H···O7 2.21 Å", "delta_e_ev": 0.021}
{"conformer": "4", "shape": "C1-C2-C5-C6 -57°; C2-C5-C6-O7 -80°; C5-C6-O8-C9 -178°; C6-O8-C9-O10 174°; O8-C9-O10-H24 70°", "delta_e_ev": 0.167}